**Conformers, computed (isolated molecules, atoms numbered as in the SMILES, hydrogens last, machine-learned potential, ±0.1 kcal/mol)**

CC[C@@H]1O[C@@H]1c1ccc(C(F)(F)F)cc1:

conformer,shape,ΔE (kcal/mol)
1,C1-C2-C3-O4 163°; O4-C5-C6-C7 2°; C8-C9-C10-F11 -16°,0.00
2,C1-C2-C3-O4 -74°; O4-C5-C6-C7 -180°; C8-C9-C10-F11 160°,0.15
3,C1-C2-C3-O4 -72°; O4-C5-C6-C7 0°; C8-C9-C10-F11 68°,0.16
4,C1-C2-C3-O4 -75°; O4-C5-C6-C7 2°; C8-C9-C10-F11 -9°,0.16
5,C1-C2-C3-O4 -75°; O4-C5-C6-C7 -177°; C8-C9-C10-F11 -21°,0.18

CCc1ccc(-c2ccc(Cl)cc2)[nH]1:

conformer,shape,ΔE (kcal/mol)
1,C1-C2-C3-C4 1°; C5-C6-C7-C8 -155°,0.00
2,C1-C2-C3-C4 107°; C5-C6-C7-C8 -157°,0.06

CN[C@@H]1C[C@@H]([C@@H](C)[C@H]2CCc3ccncc3C2)Cc2[nH]cnc21:

conformer,shape,ΔE (kcal/mol)
1,C1-N2-C3-C4 -82°; C4-C5-C6-C7 58°; C5-C6-C8-C9 56°,0.00
2,C1-N2-C3-C4 -82°; C4-C5-C6-C7 56°; C5-C6-C8-C9 -80°,2.10
3,C1-N2-C3-C4 70°; C4-C5-C6-C7 180°; C5-C6-C8-C9 178°,2.20
4,C1-N2-C3-C4 -81°; C4-C5-C6-C7 -86°; C5-C6-C8-C9 57°,2.34
5,C1-N2-C3-C4 -176°; C4-C5-C6-C7 84°; C5-C6-C8-C9 -54°,2.93

CC(=O)ON(C(=O)O)[S@@](C)=O:

conformer,shape,ΔE (kcal/mol)
1,C1-C2-O4-N5 -174°; C2-O4-N5-C6 -136°; O4-N5-C6-O7 -163°; N5-C6-O8-H15 176°; O4-N5-S9-C10 -129°,0.00
2,C1-C2-O4-N5 -179°; C2-O4-N5-C6 115°; O4-N5-C6-O7 167°; N5-C6-O8-H15 -177°; O4-N5-S9-C10 152°,0.77
3,C1-C2-O4-N5 -176°; C2-O4-N5-C6 124°; O4-N5-C6-O7 -12°; N5-C6-O8-H15 -179°; O4-N5-S9-C10 142°,0.96
4,C1-C2-O4-N5 -176°; C2-O4-N5-C6 -137°; O4-N5-C6-O7 17°; N5-C6-O8-H15 -179°; O4-N5-S9-C10 -124°,1.08
5,C1-C2-O4-N5 -169°; C2-O4-N5-C6 99°; O4-N5-C6-O7 -20°; N5-C6-O8-H15 -11°; O4-N5-S9-C10 85°; hydrogen bond O8-H···O11 1.73 Å,1.65

CO[C@@H](C#N)C[N+](=O)[O-]:

conformer,shape,ΔE (kcal/mol)
1,C1-O2-C3-C4 71°; O2-C3-C6-N7 66°; C3-C6-N7-O8 44°,0.00
2,C1-O2-C3-C4 66°; O2-C3-C6-N7 175°; C3-C6-N7-O8 -25°,1.63
3,C1-O2-C3-C4 -60°; O2-C3-C6-N7 55°; C3-C6-N7-O8 65°,1.73
4,C1-O2-C3-C4 61°; O2-C3-C6-N7 -55°; C3-C6-N7-O8 132°,2.79
5,C1-O2-C3-C4 -56°; O2-C3-C6-N7 170°; C3-C6-N7-O8 147°,3.56

O=C(CCF)/N=C\B(O)O:

conformer,shape,ΔE (kcal/mol)
1,O1-C2-C3-C4 -25°; C2-C3-C4-F5 -71°; O1-C2-N6-C7 -64°; N6-C7-B8-O9 -151°; C7-B8-O9-H16 -178°; hydrogen bond O10-H···O1 1.90 Å,0.00
2,O1-C2-C3-C4 84°; C2-C3-C4-F5 -178°; O1-C2-N6-C7 77°; N6-C7-B8-O9 28°; C7-B8-O9-H16 -177°,5.80
3,O1-C2-C3-C4 133°; C2-C3-C4-F5 179°; O1-C2-N6-C7 -59°; N6-C7-B8-O9 -47°; C7-B8-O9-H16 177°,5.93